# Conformers (calculated, gas phase, atoms numbered as in the SMILES, hydrogens last, machine-learned potential, ±0.1 kcal/mol)

## N#CC[C@H](F)C1CC1

conformer: shape | ΔE (kcal/mol)
1: C2-C3-C4-F5 -174°; C3-C4-C6-C7 -92° | 0.00
2: C2-C3-C4-F5 -175°; C3-C4-C6-C7 153° | 0.45
3: C2-C3-C4-F5 -63°; C3-C4-C6-C7 -90° | 0.74
4: C2-C3-C4-F5 -161°; C3-C4-C6-C7 49° | 2.18
5: C2-C3-C4-F5 -69°; C3-C4-C6-C7 26° | 2.82

## N#CC[C@H](F)CC1CCC1

1: C2-C3-C4-F5 -174°; C3-C4-C6-C7 -177°; C4-C6-C7-C8 68° | 0.00
2: C2-C3-C4-F5 -178°; C3-C4-C6-C7 57°; C4-C6-C7-C8 175° | 0.44
3: C2-C3-C4-F5 -174°; C3-C4-C6-C7 -179°; C4-C6-C7-C8 -72° | 0.50
4: C2-C3-C4-F5 72°; C3-C4-C6-C7 -62°; C4-C6-C7-C8 -63° | 0.69
5: C2-C3-C4-F5 -63°; C3-C4-C6-C7 -179°; C4-C6-C7-C8 67° | 0.90

## N#CC[C@H](F)CCCl

1: C2-C3-C4-F5 68°; C3-C4-C6-C7 -178°; C4-C6-C7-Cl8 66° | 0.00
2: C2-C3-C4-F5 -176°; C3-C4-C6-C7 180°; C4-C6-C7-Cl8 66° | 0.13
3: C2-C3-C4-F5 72°; C3-C4-C6-C7 -54°; C4-C6-C7-Cl8 -57° | 0.45
4: C2-C3-C4-F5 -64°; C3-C4-C6-C7 179°; C4-C6-C7-Cl8 65° | 0.92
5: C2-C3-C4-F5 -174°; C3-C4-C6-C7 -180°; C4-C6-C7-Cl8 -179° | 1.00

## N#CC[C@H](F)CCF

1: C2-C3-C4-F5 68°; C3-C4-C6-C7 -176°; C4-C6-C7-F8 63° | 0.00
2: C2-C3-C4-F5 -175°; C3-C4-C6-C7 62°; C4-C6-C7-F8 -72° | 0.53
3: C2-C3-C4-F5 -63°; C3-C4-C6-C7 -179°; C4-C6-C7-F8 64° | 0.91
4: C2-C3-C4-F5 -66°; C3-C4-C6-C7 59°; C4-C6-C7-F8 -73° | 1.10
5: C2-C3-C4-F5 -174°; C3-C4-C6-C7 -179°; C4-C6-C7-F8 -180° | 1.22

## N#CC[C@H](F)CCO

1: C2-C3-C4-F5 68°; C3-C4-C6-C7 -175°; C4-C6-C7-O8 63°; C6-C7-O8-H16 -176° | 0.00
2: C2-C3-C4-F5 -175°; C3-C4-C6-C7 -180°; C4-C6-C7-O8 63°; C6-C7-O8-H16 -176° | 0.15
3: C2-C3-C4-F5 -175°; C3-C4-C6-C7 65°; C4-C6-C7-O8 -71°; C6-C7-O8-H16 -176° | 0.69
4: C2-C3-C4-F5 -63°; C3-C4-C6-C7 -178°; C4-C6-C7-O8 65°; C6-C7-O8-H16 -172° | 0.70
5: C2-C3-C4-F5 -64°; C3-C4-C6-C7 -80°; C4-C6-C7-O8 66°; C6-C7-O8-H16 177° | 1.04

## N#CC[C@H](F)CF

1: C2-C3-C4-F5 -175°; C3-C4-C6-F7 51° | 0.00
2: C2-C3-C4-F5 63°; C3-C4-C6-F7 -62° | 0.73
3: C2-C3-C4-F5 -66°; C3-C4-C6-F7 47° | 1.04
4: C2-C3-C4-F5 69°; C3-C4-C6-F7 -169° | 1.47
5: C2-C3-C4-F5 -63°; C3-C4-C6-F7 -174° | 2.18